Electron affinities of radicals, calculated (gas phase, 298.15 K, ±2 kJ/mol)

radical,anion,electron affinity (kJ/mol)
N#C[C]1CCC(O)CC1,N#C[C-]1CCC(O)CC1,138
N#CC1CCC([O])CC1,N#CC1CCC([O-])CC1,235